Computed geometry (isolated molecules, Å, at the energy minimum):

25
C10H13NO
N -0.9231 -2.1412 -0.5597
C 1.4072 0.4833 0.8518
H 0.0185 4.7298 0.4877
H -0.0110 -4.0395 -0.3117
H 2.5039 2.2787 1.2667
C -0.6589 0.7643 -0.3313
C -1.2327 -2.1211 0.8638
C 0.2693 -0.0781 0.2813
H -2.0247 -1.4453 1.1538
C -0.5275 -3.4386 -1.0684
C -0.4491 2.1352 -0.3615
H 1.7382 4.4885 0.7988
H -1.1789 2.7750 -0.8418
C 0.0440 -1.5427 0.3591
H -1.5348 0.3315 -0.7948
H 2.1393 -0.1573 1.3277
H 0.1466 -3.2691 -1.9117
C 0.9080 4.1924 0.1608
H 1.1325 4.5177 -0.8554
H -1.1929 -3.0654 1.3932
O -1.6525 -4.1853 -1.4430
H -2.1560 -3.6472 -2.0587
H 0.9333 -2.1316 0.5624
C 1.6126 1.8596 0.8177
C 0.6885 2.7066 0.2132

Structure: Cc1ccc([C@H]2C[N@]2CO)cc1